# Computed electron affinities of radicals (isolated molecules, 298.15 K, machine-learned potential, ±0.02 eV)

{"radical": "[CH2]C(=O)C1OC1C#N", "anion": "[CH2-]C(=O)C1OC1C#N", "electron_affinity_ev": 2.573}
{"radical": "CC(=O)[C]1OC1C#N", "anion": "CC(=O)[C-]1OC1C#N", "electron_affinity_ev": 2.257}
{"radical": "CC(=O)C1O[C]1C#N", "anion": "CC(=O)C1O[C-]1C#N", "electron_affinity_ev": 2.404}
{"radical": "CC(=O)[C]1OC1C(=O)O", "anion": "CC(=O)[C-]1OC1C(=O)O", "electron_affinity_ev": 2.379}
{"radical": "CC(=O)C1O[C]1C(=O)O", "anion": "CC(=O)C1O[C-]1C(=O)O", "electron_affinity_ev": 2.221}
{"radical": "CC(=O)C1OC1C([O])=O", "anion": "CC(=O)C1OC1C(=O)[O-]", "electron_affinity_ev": 4.075}